# Computed bond strengths (gas phase, 298.15 K, some bonds left out, ±2 kJ/mol)

## C=CCC(C=C)OC(C)=O

bond  radicals formed                              bond dissociation enthalpy (kJ/mol)
C-H   [CH]=CC(CC=C)OC(C)=O + hydrogen atom ([H])   466.8
C-H   [CH]=CCC(C=C)OC(C)=O + hydrogen atom ([H])   465.8
C-H   C=[C]C(CC=C)OC(C)=O + hydrogen atom ([H])    457.5
C-H   C=[C]CC(C=C)OC(C)=O + hydrogen atom ([H])    453.1
C-C   vinyl radical ([CH]=C) + [CH2]C(C=C)OC(C)=O  425.9
C-O   C=CCC([O])C=C + acetyl radical (C[C]=O)      420.8
C-C   C=CC[CH]OC(C)=O + vinyl radical ([CH]=C)     416.4
C-H   [CH2]C(=O)OC(C=C)CC=C + hydrogen atom ([H])  413.4
C-C   C=CCC(C=C)O[C]=O + methyl radical ([CH3])    393.7
C-H   C=C[CH]C(C=C)OC(C)=O + hydrogen atom ([H])   366.4
C-H   C=CC[C](C=C)OC(C)=O + hydrogen atom ([H])    353.3
C-O   C=C[CH]CC=C + CC([O])=O                      316.3
C-C   allyl radical ([CH2]C=C) + C=C[CH]OC(C)=O    250.7

## C=CCC(CC1CO1)OC(C)=O

bond  radicals formed                                 bond dissociation enthalpy (kJ/mol)
C-H   [CH]=CCC(CC1CO1)OC(C)=O + hydrogen atom ([H])   466.0
C-H   C=[C]CC(CC1CO1)OC(C)=O + hydrogen atom ([H])    452.0
C-H   C=CCC(CC1[CH]O1)OC(C)=O + hydrogen atom ([H])   435.3
C-H   C=CCC(C[C]1CO1)OC(C)=O + hydrogen atom ([H])    431.8
C-C   vinyl radical ([CH]=C) + [CH2]C(CC1CO1)OC(C)=O  424.8
C-O   C=CCC([O])CC1CO1 + acetyl radical (C[C]=O)      421.0
C-H   C=CC[C](CC1CO1)OC(C)=O + hydrogen atom ([H])    416.1
C-H   C=CCC([CH]C1CO1)OC(C)=O + hydrogen atom ([H])   416.0
C-H   [CH2]C(=O)OC(CC=C)CC1CO1 + hydrogen atom ([H])  414.6
C-C   [CH2]C(CC=C)OC(C)=O + [CH]1CO1                  408.9
C-C   C=CCC(CC1CO1)O[C]=O + methyl radical ([CH3])    393.6
C-O   C=CC[CH]CC1CO1 + CC([O])=O                      378.9
C-C   C=CC[CH]OC(C)=O + [CH2]C1CO1                    367.5
C-H   C=C[CH]C(CC1CO1)OC(C)=O + hydrogen atom ([H])   364.3
C-C   allyl radical ([CH2]C=C) + CC(=O)O[CH]CC1CO1    316.6

## C=CCC(Cc1ccc(C)cc1)OC(C)=O

bond  radicals formed                                       bond dissociation enthalpy (kJ/mol)
C-H   C=CCC(Cc1[c]cc(C)cc1)OC(C)=O + hydrogen atom ([H])    471.3
C-H   C=CCC(Cc1c[c]c(C)cc1)OC(C)=O + hydrogen atom ([H])    470.1
C-H   [CH]=CCC(Cc1ccc(C)cc1)OC(C)=O + hydrogen atom ([H])   465.2
C-H   C=[C]CC(Cc1ccc(C)cc1)OC(C)=O + hydrogen atom ([H])    453.4
C-C   [CH2]C(CC=C)OC(C)=O + Cc1cc[c]cc1                     440.8
C-C   C=CCC(Cc1cc[c]cc1)OC(C)=O + methyl radical ([CH3])    432.2
C-C   vinyl radical ([CH]=C) + [CH2]C(Cc1ccc(C)cc1)OC(C)=O  426.2
C-O   C=CCC([O])Cc1ccc(C)cc1 + acetyl radical (C[C]=O)      423.6
C-H   C=CC[C](Cc1ccc(C)cc1)OC(C)=O + hydrogen atom ([H])    416.5
C-H   [CH2]C(=O)OC(CC=C)Cc1ccc(C)cc1 + hydrogen atom ([H])  412.0
C-C   C=CCC(Cc1ccc(C)cc1)O[C]=O + methyl radical ([CH3])    392.7
C-O   C=CC[CH]Cc1ccc(C)cc1 + CC([O])=O                      382.3
C-H   [CH2]c1ccc(CC(CC=C)OC(C)=O)cc1 + hydrogen atom ([H])  377.5
C-H   C=CCC([CH]c1ccc(C)cc1)OC(C)=O + hydrogen atom ([H])   376.6
C-H   C=C[CH]C(Cc1ccc(C)cc1)OC(C)=O + hydrogen atom ([H])   362.7
C-C   C=CC[CH]OC(C)=O + [CH2]c1ccc(C)cc1                    328.6
C-C   allyl radical ([CH2]C=C) + CC(=O)O[CH]Cc1ccc(C)cc1    318.9

## C=CCC(Cc1ccc([N+](=O)[O-])cc1)OC(C)=O

bond  radicals formed                                                  bond dissociation enthalpy (kJ/mol)
C-H   C=CCC(Cc1c[c]c([N+](=O)[O-])cc1)OC(C)=O + hydrogen atom ([H])    483.3
C-H   C=CCC(Cc1[c]cc([N+](=O)[O-])cc1)OC(C)=O + hydrogen atom ([H])    474.0
C-H   [CH]=CCC(Cc1ccc([N+](=O)[O-])cc1)OC(C)=O + hydrogen atom ([H])   465.6
C-H   C=[C]CC(Cc1ccc([N+](=O)[O-])cc1)OC(C)=O + hydrogen atom ([H])    453.1
C-C   [CH2]C(CC=C)OC(C)=O + O=[N+]([O-])c1cc[c]cc1                     442.9
C-C   vinyl radical ([CH]=C) + [CH2]C(Cc1ccc([N+](=O)[O-])cc1)OC(C)=O  425.9
C-O   C=CCC([O])Cc1ccc([N+](=O)[O-])cc1 + acetyl radical (C[C]=O)      421.5
C-H   C=CC[C](Cc1ccc([N+](=O)[O-])cc1)OC(C)=O + hydrogen atom ([H])    414.9
C-H   [CH2]C(=O)OC(CC=C)Cc1ccc([N+](=O)[O-])cc1 + hydrogen atom ([H])  412.7
C-C   C=CCC(Cc1ccc([N+](=O)[O-])cc1)O[C]=O + methyl radical ([CH3])    396.1
C-O   C=CC[CH]Cc1ccc([N+](=O)[O-])cc1 + CC([O])=O                      379.6
C-H   C=CCC([CH]c1ccc([N+](=O)[O-])cc1)OC(C)=O + hydrogen atom ([H])   378.1
C-H   C=C[CH]C(Cc1ccc([N+](=O)[O-])cc1)OC(C)=O + hydrogen atom ([H])   363.3
C-C   C=CC[CH]OC(C)=O + [CH2]c1ccc([N+](=O)[O-])cc1                    325.8
C-C   allyl radical ([CH2]C=C) + CC(=O)O[CH]Cc1ccc([N+](=O)[O-])cc1    316.9
C-N   C=CCC(Cc1cc[c]cc1)OC(C)=O + O=[N+][O-]                           309.0

## C=CCCC(CC#N)OC(C)=O

bond  radicals formed                                 bond dissociation enthalpy (kJ/mol)
C-C   [CH2]C(CCC=C)OC(C)=O + [C]#N                    509.7
C-H   [CH]=CCCC(CC#N)OC(C)=O + hydrogen atom ([H])    465.4
C-H   C=[C]CCC(CC#N)OC(C)=O + hydrogen atom ([H])     451.0
C-H   C=CC[CH]C(CC#N)OC(C)=O + hydrogen atom ([H])    422.4
C-C   vinyl radical ([CH]=C) + [CH2]CC(CC#N)OC(C)=O   422.0
C-O   C=CCCC([O])CC#N + acetyl radical (C[C]=O)       420.7
C-H   C=CCC[C](CC#N)OC(C)=O + hydrogen atom ([H])     420.7
C-H   [CH2]C(=O)OC(CC#N)CCC=C + hydrogen atom ([H])   413.5
C-C   C=CCCC(CC#N)O[C]=O + methyl radical ([CH3])     399.0
C-H   C=CCCC([CH]C#N)OC(C)=O + hydrogen atom ([H])    396.8
C-C   [CH2]CC=C + CC(=O)O[CH]CC#N                     386.4
C-O   C=CCC[CH]CC#N + CC([O])=O                       380.6
C-H   C=C[CH]CC(CC#N)OC(C)=O + hydrogen atom ([H])    357.7
C-C   C=CCC[CH]OC(C)=O + [CH2]C#N                     348.7
C-C   allyl radical ([CH2]C=C) + [CH2]C(CC#N)OC(C)=O  323.6

## C=CCCC(OC(C)=O)S(C)=O

bond  radicals formed                                   bond dissociation enthalpy (kJ/mol)
C-H   [CH]=CCCC(OC(C)=O)S(C)=O + hydrogen atom ([H])    465.0
C-H   C=[C]CCC(OC(C)=O)S(C)=O + hydrogen atom ([H])     453.1
C-H   [CH2]S(=O)C(CCC=C)OC(C)=O + hydrogen atom ([H])   425.7
C-C   vinyl radical ([CH]=C) + [CH2]CC(OC(C)=O)S(C)=O   423.5
C-H   C=CC[CH]C(OC(C)=O)S(C)=O + hydrogen atom ([H])    415.5
C-H   [CH2]C(=O)OC(CCC=C)S(C)=O + hydrogen atom ([H])   411.7
C-H   C=CCC[C](OC(C)=O)S(C)=O + hydrogen atom ([H])     407.4
C-C   C=CCCC(O[C]=O)S(C)=O + methyl radical ([CH3])     397.6
C-C   [CH2]CC=C + CC(=O)O[CH]S(C)=O                     381.4
C-O   C=CCC[CH]S(C)=O + CC([O])=O                       358.9
C-H   C=C[CH]CC(OC(C)=O)S(C)=O + hydrogen atom ([H])    356.2
C-C   allyl radical ([CH2]C=C) + [CH2]C(OC(C)=O)S(C)=O  316.0
C-S   C=CCCC(OC(C)=O)[S]=O + methyl radical ([CH3])     230.3
C-S   C=CCC[CH]OC(C)=O + C[S]=O                         214.5

## CC#CC(CC(C)C)OC(C)=O

bond  radicals formed                                   bond dissociation enthalpy (kJ/mol)
C-C   methyl radical ([CH3]) + [C]#CC(CC(C)C)OC(C)=O    527.2
C-C   [C]#CC + CC(=O)O[CH]CC(C)C                        503.6
C-H   [CH2]C(C)CC(C#CC)OC(C)=O + hydrogen atom ([H])    425.0
C-H   CC#CC([CH]C(C)C)OC(C)=O + hydrogen atom ([H])     421.8
C-O   CC#CC([O])CC(C)C + acetyl radical (C[C]=O)        420.1
C-H   [CH2]C(=O)OC(C#CC)CC(C)C + hydrogen atom ([H])    412.2
C-H   CC#CC(C[C](C)C)OC(C)=O + hydrogen atom ([H])      404.3
C-C   CC#CC(CC(C)C)O[C]=O + methyl radical ([CH3])      392.1
C-H   [CH2]C#CC(CC(C)C)OC(C)=O + hydrogen atom ([H])    381.8
C-C   [CH2]C(C#CC)OC(C)=O + isopropyl radical (C[CH]C)  374.4
C-C   CC#CC(C[CH]C)OC(C)=O + methyl radical ([CH3])     370.1
C-H   CC#C[C](CC(C)C)OC(C)=O + hydrogen atom ([H])      369.3
C-C   CC#C[CH]OC(C)=O + [CH2]C(C)C                      328.7
C-O   CC#C[CH]CC(C)C + CC([O])=O                        318.8

## CC#CC(Cc1ccc(N)cc1)OC(C)=O

bond  radicals formed                                       bond dissociation enthalpy (kJ/mol)
C-C   methyl radical ([CH3]) + [C]#CC(Cc1ccc(N)cc1)OC(C)=O  528.2
C-C   [C]#CC + CC(=O)O[CH]Cc1ccc(N)cc1                      508.6
C-H   CC#CC(Cc1c[c]c(N)cc1)OC(C)=O + hydrogen atom ([H])    473.0
C-H   CC#CC(Cc1[c]cc(N)cc1)OC(C)=O + hydrogen atom ([H])    471.2
C-C   [CH2]C(C#CC)OC(C)=O + Nc1cc[c]cc1                     442.8
C-N   CC#CC(Cc1cc[c]cc1)OC(C)=O + amino radical ([NH2])     435.1
C-O   CC#CC([O])Cc1ccc(N)cc1 + acetyl radical (C[C]=O)      421.8
C-H   [CH2]C(=O)OC(C#CC)Cc1ccc(N)cc1 + hydrogen atom ([H])  412.2
C-C   CC#CC(Cc1ccc(N)cc1)O[C]=O + methyl radical ([CH3])    393.0
C-H   [CH2]C#CC(Cc1ccc(N)cc1)OC(C)=O + hydrogen atom ([H])  381.2
N-H   CC#CC(Cc1ccc([NH])cc1)OC(C)=O + hydrogen atom ([H])   377.2
C-H   CC#CC([CH]c1ccc(N)cc1)OC(C)=O + hydrogen atom ([H])   374.3
C-H   CC#C[C](Cc1ccc(N)cc1)OC(C)=O + hydrogen atom ([H])    371.2
C-O   CC#C[CH]Cc1ccc(N)cc1 + CC([O])=O                      323.2
C-C   CC#C[CH]OC(C)=O + [CH2]c1ccc(N)cc1                    276.8